**Computed geometry and vibrations of C[C@H]1[C@@H]2[C@@H](c3ccc(N)cc3)[C@H]12, C11H13N (gas phase, Å, at the energy minimum)**

Harmonic vibrations (cm^-1): 46, 89, 101, 185, 218, 242, 263, 292, 306, 387, 417, 425, 472, 532, 556, 629, 650, 655, 735, 806, 828, 830, 830, 862, 865, 879, 953, 971, 975, 1001, 1033, 1074, 1080, 1103, 1128, 1135, 1136, 1145, 1169, 1198, 1235, 1260, 1300, 1307, 1328, 1355, 1409, 1416, 1443, 1479, 1500, 1513, 1563, 1634, 1658, 1677, 3038, 3067, 3076, 3114, 3115, 3166, 3167, 3182, 3184, 3236, 3247, 3563, 3664
Zero-point energy: 557 kJ/mol
Entropy at 298.15 K (vibrations below 60 cm^-1 counted as 60): 428.8 J/(mol K)
Rotational constants (GHz): 3.659, 0.414, 0.383

25
C[C@H]1[C@@H]2[C@@H](c3ccc(N)cc3)[C@H]12
H 2.6284 -0.9597 -0.2268
H 1.1233 3.5043 0.5068
H -1.9586 3.6932 0.6034
C 1.6176 -1.3452 -0.2669
C 0.5479 -0.4691 -0.1005
H -1.5971 -0.3491 -0.0319
H -0.9586 1.8156 -1.1503
C -0.9530 -2.3544 -0.3730
C -0.9725 4.1562 0.6457
C 0.1050 3.1206 0.4668
H -1.9627 -2.7421 -0.4199
C -0.1486 1.9795 -0.4610
C -0.7418 -1.0005 -0.1575
H 1.8545 1.2465 0.1454
C 1.4169 -2.7024 -0.4827
H -0.9076 1.3833 1.6531
H -0.9197 4.9132 -0.1358
N -0.0873 -4.5810 -0.8124
C 0.1258 -3.2255 -0.5363
H -0.9597 -4.9363 -0.4578
C -0.1211 1.7511 1.0171
H -0.8746 4.6597 1.6066
H 2.2664 -3.3604 -0.6141
H 0.6780 -5.1762 -0.5416
C 0.7993 0.9788 0.1235